# Computed acidities (isolated molecules, 298.15 K, ±1.8 kJ/mol)

## CSCC(N)CF

| ion formed | atom | deprotonation enthalpy (kJ/mol) |
| --- | --- | --- |
| CSCC([NH-])CF | N | 1598 |

## CSCC(N)CN

| ion formed | atom | deprotonation enthalpy (kJ/mol) |
| --- | --- | --- |
| CSCC([NH-])CN | N | 1611 |
| CSCC(N)C[NH-] | N | 1622 |